Computed electron affinities of radicals (gas phase, 298.15 K, machine-learned potential, ±0.019 eV)

radical: anion; electron affinity (eV)
- [O]C(=O)COCO: O=C([O-])COCO; 4.099
- O=C(O)[CH]OCO: O=C(O)[CH-]OCO; 1.999
- [O]COCC(=O)O: O=C(O)COC[O-]; 3.048